## Reaction energies, computed (isolated molecules, 298.15 K, ±0.019 to 0.04 eV)

| reaction | heat of reaction (eV) |
| --- | --- |
| CC(=O)c1ccnc(C2CO2)n1 + [H][H] → CC(O)c1ccnc(C2CO2)n1 | -0.679 |
| C#CCCP + C → C#CC + CCP | 0.087 |
| c1ccc(CNCC2CC2)cc1 + ClCl → Clc1cccc(CNCC2CC2)c1 + Cl | -1.280 |
| Cc1cccc(C=CCc2ccccc2)c1 + C → CC=Cc1cccc(C)c1 + Cc1ccccc1 | 0.116 |
| C#CC1CC(=O)N(OC(C)=O)C1 + C → C#CC1CC(=O)N(OC=O)C1 + CC | 0.534 |
| FCCC=S + ClCl → FC(Cl)CC=S + Cl | -1.316 |
| COC(=O)CC(N)CCO → C=CC(N)CC(=O)OC + O | 0.488 |
| CS(=O)(=O)c1cccc(OCC(F)(F)F)c1 + C → CCOc1cccc(S(C)(=O)=O)c1 + FC(F)F | 0.139 |